Deprotonation enthalpies (calculated, isolated molecules, 298.15 K, ±0.5 kcal/mol):

NC(=O)c1cc(F)on1:

ion formed	atom	deprotonation enthalpy (kcal/mol)
[NH-]C(=O)c1cc(F)on1	N	350.4

NC(=O)c1ccno1:

ion formed	atom	deprotonation enthalpy (kcal/mol)
[NH-]C(=O)c1ccno1	N	350.1

NCc1cc(Br)on1:

ion formed	atom	deprotonation enthalpy (kcal/mol)
[NH-]Cc1cc(Br)on1	N	382.3